**Conformers, computed (isolated molecules, atoms numbered as in the SMILES, hydrogens last, from a machine-learned potential, ±0.004 eV)**

C[C@@H]1NC[C@@H]([C@@H](N)P(C)C)N1:

conformer: shape | energy above the lowest (eV)
1: C4-C5-C6-N7 175°; C5-C6-N7-H21 -51°; C5-C6-P8-C9 -170° | 0.000
2: C4-C5-C6-N7 69°; C5-C6-N7-H21 46°; C5-C6-P8-C9 171° | 0.045
3: C4-C5-C6-N7 172°; C5-C6-N7-H21 -52°; C5-C6-P8-C9 -84° | 0.052
4: C4-C5-C6-N7 73°; C5-C6-N7-H21 59°; C5-C6-P8-C9 -38° | 0.068
5: C4-C5-C6-N7 166°; C5-C6-N7-H21 -45°; C5-C6-P8-C9 71° | 0.070

C[C@@H]1NC[C@@H]([C@H](N)P(C)C)N1:

1: C4-C5-C6-N7 -63°; C5-C6-N7-H21 -69°; C5-C6-P8-C9 173° | 0.000
2: C4-C5-C6-N7 64°; C5-C6-N7-H21 55°; C5-C6-P8-C9 -174° | 0.021
3: C4-C5-C6-N7 -61°; C5-C6-N7-H21 175°; C5-C6-P8-C9 -89° | 0.037
4: C4-C5-C6-N7 -64°; C5-C6-N7-H21 56°; C5-C6-P8-C9 71° | 0.060
5: C4-C5-C6-N7 -55°; C5-C6-N7-H21 -60°; C5-C6-P8-C9 -174° | 0.108

C[C@@H]1NC[C@H]([C@@H](N)P(C)C)N1:

1: C4-C5-C6-N7 -58°; C5-C6-N7-H21 80°; C5-C6-P8-C9 166° | 0.000
2: C4-C5-C6-N7 -49°; C5-C6-N7-H21 -165°; C5-C6-P8-C9 61° | 0.086
3: C4-C5-C6-N7 162°; C5-C6-N7-H21 57°; C5-C6-P8-C9 -96° | 0.099
4: C4-C5-C6-N7 170°; C5-C6-N7-H21 49°; C5-C6-P8-C9 174° | 0.118

C[C@@H]1CNC[C@@H]1N(C(=O)[C@]1(Cl)CN[C@H](C)S1)C(F)(F)F:

1: C5-C6-N7-C8 118°; C6-N7-C8-O9 -175°; N7-C8-C10-Cl11 -71°; C6-N7-C17-F18 110° | 0.000
2: C5-C6-N7-C8 -52°; C6-N7-C8-O9 -14°; N7-C8-C10-Cl11 -45°; C6-N7-C17-F18 45° | 0.011
3: C5-C6-N7-C8 -39°; C6-N7-C8-O9 -12°; N7-C8-C10-Cl11 -46°; C6-N7-C17-F18 163°; hydrogen bond N4-H···O9 2.28 Å | 0.068
4: C5-C6-N7-C8 177°; C6-N7-C8-O9 -14°; N7-C8-C10-Cl11 -41°; C6-N7-C17-F18 164° | 0.126
5: C5-C6-N7-C8 137°; C6-N7-C8-O9 -5°; N7-C8-C10-Cl11 -55°; C6-N7-C17-F18 151° | 0.238

C[C@@H]1NC[C@@](Cl)(C(=O)N([C@@H]2CNC[C@H]2C)C(F)(F)F)S1:

1: C4-C5-C7-O8 11°; C5-C7-N9-C10 163°; C7-N9-C10-C11 62°; C7-N9-C16-F17 114° | 0.000
2: C4-C5-C7-O8 13°; C5-C7-N9-C10 163°; C7-N9-C10-C11 73°; C7-N9-C16-F17 -131° | 0.054
3: C4-C5-C7-O8 10°; C5-C7-N9-C10 165°; C7-N9-C10-C11 72°; C7-N9-C16-F17 110° | 0.063
4: C4-C5-C7-O8 17°; C5-C7-N9-C10 166°; C7-N9-C10-C11 -144°; C7-N9-C16-F17 -17° | 0.126
5: C4-C5-C7-O8 -18°; C5-C7-N9-C10 20°; C7-N9-C10-C11 -120°; C7-N9-C16-F17 169° | 0.227

C[C@@H]1NC[C@@](Cl)(C(=O)N([C@H]2CNC[C@H]2C)C(F)(F)F)S1:

1: C4-C5-C7-O8 -6°; C5-C7-N9-C10 0°; C7-N9-C10-C11 128°; C7-N9-C16-F17 61° | 0.000
2: C4-C5-C7-O8 14°; C5-C7-N9-C10 162°; C7-N9-C10-C11 -39°; C7-N9-C16-F17 -135°; hydrogen bond N12-H···O8 2.30 Å | 0.007
3: C4-C5-C7-O8 1°; C5-C7-N9-C10 -1°; C7-N9-C10-C11 119°; C7-N9-C16-F17 179° | 0.007
4: C4-C5-C7-O8 -4°; C5-C7-N9-C10 -2°; C7-N9-C10-C11 127°; C7-N9-C16-F17 62° | 0.043
5: C4-C5-C7-O8 1°; C5-C7-N9-C10 -175°; C7-N9-C10-C11 145°; C7-N9-C16-F17 -44° | 0.229